# Conformers, computed (gas phase, atoms numbered as in the SMILES, hydrogens last, from a machine-learned potential, ±0.004 eV)

## CC[C@H](NN(C)C)C(=O)O

| conformer | shape | energy above the lowest (eV) |
| --- | --- | --- |
| 1 | C1-C2-C3-N4 59°; C2-C3-N4-N5 170°; C3-N4-N5-C6 159°; C2-C3-C8-O9 -25°; C3-C8-O10-H24 -1° | 0.000 |
| 2 | C1-C2-C3-N4 60°; C2-C3-N4-N5 173°; C3-N4-N5-C6 -110°; C2-C3-C8-O9 96°; C3-C8-O10-H24 177° | 0.063 |
| 3 | C1-C2-C3-N4 -175°; C2-C3-N4-N5 -70°; C3-N4-N5-C6 -125°; C2-C3-C8-O9 -104°; C3-C8-O10-H24 9° | 0.085 |
| 4 | C1-C2-C3-N4 56°; C2-C3-N4-N5 46°; C3-N4-N5-C6 -163°; C2-C3-C8-O9 -77°; C3-C8-O10-H24 2° | 0.095 |
| 5 | C1-C2-C3-N4 -177°; C2-C3-N4-N5 55°; C3-N4-N5-C6 -160°; C2-C3-C8-O9 -89°; C3-C8-O10-H24 6° | 0.127 |

## CNc1sc([Si](C)(C)CSC)nc1Cl

| conformer | shape | energy above the lowest (eV) |
| --- | --- | --- |
| 1 | C1-N2-C3-S4 23°; S4-C5-Si6-C7 -22°; C5-Si6-C9-S10 -56°; Si6-C9-S10-C11 90° | 0.000 |
| 2 | C1-N2-C3-S4 28°; S4-C5-Si6-C7 139°; C5-Si6-C9-S10 -180°; Si6-C9-S10-C11 -179° | 0.013 |
| 3 | C1-N2-C3-S4 -28°; S4-C5-Si6-C7 -19°; C5-Si6-C9-S10 -68°; Si6-C9-S10-C11 174° | 0.015 |
| 4 | C1-N2-C3-S4 -24°; S4-C5-Si6-C7 140°; C5-Si6-C9-S10 70°; Si6-C9-S10-C11 -172° | 0.018 |
| 5 | C1-N2-C3-S4 23°; S4-C5-Si6-C7 60°; C5-Si6-C9-S10 179°; Si6-C9-S10-C11 180° | 0.032 |

## COCCc1n[nH]cc1C#N

| conformer | shape | energy above the lowest (eV) |
| --- | --- | --- |
| 1 | C1-O2-C3-C4 179°; O2-C3-C4-C5 180°; C3-C4-C5-N6 -104° | 0.000 |
| 2 | C1-O2-C3-C4 -178°; O2-C3-C4-C5 62°; C3-C4-C5-N6 -117° | 0.002 |
| 3 | C1-O2-C3-C4 180°; O2-C3-C4-C5 -62°; C3-C4-C5-N6 -91° | 0.004 |
| 4 | C1-O2-C3-C4 -82°; O2-C3-C4-C5 -61°; C3-C4-C5-N6 -95° | 0.006 |
| 5 | C1-O2-C3-C4 66°; O2-C3-C4-C5 52°; C3-C4-C5-N6 -109° | 0.023 |

## FC[C@H]1CN1c1cccs1

| conformer | shape | energy above the lowest (eV) |
| --- | --- | --- |
| 1 | F1-C2-C3-C4 90°; C4-N5-C6-C7 -112° | 0.000 |
| 2 | F1-C2-C3-C4 90°; C4-N5-C6-C7 -35° | 0.069 |
| 3 | F1-C2-C3-C4 -155°; C4-N5-C6-C7 -40° | 0.078 |
| 4 | F1-C2-C3-C4 -16°; C4-N5-C6-C7 146° | 0.079 |
| 5 | F1-C2-C3-C4 -16°; C4-N5-C6-C7 -33° | 0.115 |